**Enthalpies of homolysis, calculated (gas phase, 298.15 K, some bonds left out, ±0.02 eV)**

**CCOc1ncnc(C(F)F)n1**

bond: radicals formed; enthalpy of homolysis (eV)
C-O: CC[O] + FC(F)c1n[c]ncn1; 4.820
C-H: CCOc1n[c]nc(C(F)F)n1 + hydrogen atom, [H]; 4.718
C-F: CCOc1ncnc([CH]F)n1 + fluorine atom, [F]; 4.665
C-H: CCOc1ncnc([C](F)F)n1 + hydrogen atom, [H]; 4.535
C-H: [CH2]COc1ncnc(C(F)F)n1 + hydrogen atom, [H]; 4.471
C-C: CCOc1n[c]ncn1 + F[CH]F; 4.329
C-H: C[CH]Oc1ncnc(C(F)F)n1 + hydrogen atom, [H]; 4.263
C-O: ethyl radical, [CH2]C + [O]c1ncnc(C(F)F)n1; 4.075
C-C: methyl radical, [CH3] + [CH2]Oc1ncnc(C(F)F)n1; 3.956

**CCOc1ncnc(CNc2csnn2)n1**

C-H: CCOc1ncnc(CNc2[c]snn2)n1 + hydrogen atom, [H]; 4.892
C-O: CC[O] + [c]1ncnc(CNc2csnn2)n1; 4.785
C-H: CCOc1n[c]nc(CNc2csnn2)n1 + hydrogen atom, [H]; 4.689
C-N: CCOc1ncnc(C[NH])n1 + [c]1csnn1; 4.599
C-H: [CH2]COc1ncnc(CNc2csnn2)n1 + hydrogen atom, [H]; 4.464
C-H: C[CH]Oc1ncnc(CNc2csnn2)n1 + hydrogen atom, [H]; 4.253
C-C: CCOc1n[c]ncn1 + [CH2]Nc1csnn1; 4.070
C-O: ethyl radical, [CH2]C + [O]c1ncnc(CNc2csnn2)n1; 3.996
N-H: CCOc1ncnc(C[N]c2csnn2)n1 + hydrogen atom, [H]; 3.931
C-H: CCOc1ncnc([CH]Nc2csnn2)n1 + hydrogen atom, [H]; 3.312
C-N: [CH2]c1ncnc(OCC)n1 + [NH]c1csnn1; 2.874

**CCOc1ncnc2c1CC(F)(C(=O)Nc1nsc(N)c1Cl)CO2**

C-N: CCOc1ncnc2c1CC(F)(C([NH])=O)CO2 + Nc1sn[c]c1Cl; 4.900
C-N: CCOc1ncnc2c1CC(F)(C(=O)Nc1ns[c]c1Cl)CO2 + amino radical, [NH2]; 4.767
C-H: CCOc1n[c]nc2c1CC(F)(C(=O)Nc1nsc(N)c1Cl)CO2 + hydrogen atom, [H]; 4.719
C-F: CCOc1ncnc2c1C[C](C(=O)Nc1nsc(N)c1Cl)CO2 + fluorine atom, [F]; 4.717
C-O: CC[O] + Nc1snc(NC(=O)C2(F)COc3ncn[c]c3C2)c1Cl; 4.635
C-H: [CH2]COc1ncnc2c1CC(F)(C(=O)Nc1nsc(N)c1Cl)CO2 + hydrogen atom, [H]; 4.455
C-H: C[CH]Oc1ncnc2c1CC(F)(C(=O)Nc1nsc(N)c1Cl)CO2 + hydrogen atom, [H]; 4.266
N-H: CCOc1ncnc2c1CC(F)(C(=O)[N]c1nsc(N)c1Cl)CO2 + hydrogen atom, [H]; 4.254
C-H: CCOc1ncnc2c1CC(F)(C(=O)Nc1nsc(N)c1Cl)[CH]O2 + hydrogen atom, [H]; 4.177
C-Cl: CCOc1ncnc2c1CC(F)(C(=O)Nc1[c]c(N)sn1)CO2 + chlorine atom, [Cl]; 4.177
C-C: methyl radical, [CH3] + [CH2]Oc1ncnc2c1CC(F)(C(=O)Nc1nsc(N)c1Cl)CO2; 3.906
N-H: CCOc1ncnc2c1CC(F)(C(=O)Nc1nsc([NH])c1Cl)CO2 + hydrogen atom, [H]; 3.891
C-C: CCOc1ncnc2c1C[C](F)CO2 + Nc1snc(N[C]=O)c1Cl; 3.851
C-H: CCOc1ncnc2c1[CH]C(F)(C(=O)Nc1nsc(N)c1Cl)CO2 + hydrogen atom, [H]; 3.831
C-N: CCOc1ncnc2c1CC(F)([C]=O)CO2 + [NH]c1nsc(N)c1Cl; 3.717
C-O: ethyl radical, [CH2]C + Nc1snc(NC(=O)C2(F)COc3ncnc([O])c3C2)c1Cl; 3.501

**CCOc1ncnn1C(F)(F)F**

C-F: CCOc1ncnn1[C](F)F + fluorine atom, [F]; 5.405
C-H: CCOc1n[c]nn1C(F)(F)F + hydrogen atom, [H]; 5.144
C-O: CC[O] + FC(F)(F)n1[c]ncn1; 4.861
C-H: [CH2]COc1ncnn1C(F)(F)F + hydrogen atom, [H]; 4.476
C-H: C[CH]Oc1ncnn1C(F)(F)F + hydrogen atom, [H]; 4.289
C-C: methyl radical, [CH3] + [CH2]Oc1ncnn1C(F)(F)F; 3.994
C-N: CCOC1=NC=N[N]1 + F[C](F)F; 3.832
C-O: ethyl radical, [CH2]C + [O]c1ncnn1C(F)(F)F; 2.990

**CCOc1ncno1**

C-H: CCOc1n[c]no1 + hydrogen atom, [H]; 5.117
C-O: CC[O] + [c]1ncno1; 4.982
C-H: [CH2]COc1ncno1 + hydrogen atom, [H]; 4.475
C-H: C[CH]Oc1ncno1 + hydrogen atom, [H]; 4.292
C-C: methyl radical, [CH3] + [CH2]Oc1ncno1; 3.998
C-O: ethyl radical, [CH2]C + [O]c1ncno1; 3.067

**CCOc1ncon1**

C-H: CCOc1n[c]on1 + hydrogen atom, [H]; 5.149
C-O: CC[O] + [c]1ncon1; 4.861
C-H: [CH2]COc1ncon1 + hydrogen atom, [H]; 4.468
C-H: C[CH]Oc1ncon1 + hydrogen atom, [H]; 4.273
C-C: methyl radical, [CH3] + [CH2]Oc1ncon1; 3.971
C-O: ethyl radical, [CH2]C + [O]c1ncon1; 3.263